Calculated effects of one substituent (gas phase, 298.15 K, ±2 kJ/mol):

Bond dissociation enthalpy:

| substituent | molecule | product | bond dissociation enthalpy (kJ/mol) |
| --- | --- | --- | --- |
| cyano | CC(=O)Nc1cccc(S(=O)(=O)NCC#N)c1 | CC(=O)Nc1[c]ccc(S(=O)(=O)NCC#N)c1 + [H] | 475 |
| acetyl | CC(=O)CNS(=O)(=O)c1cccc(NC(C)=O)c1 | CC(=O)CNS(=O)(=O)c1cc[c]c(NC(C)=O)c1 + [H] | 475 |
| ethyl | CCCNS(=O)(=O)c1cccc(NC(C)=O)c1 | CCCNS(=O)(=O)c1cc[c]c(NC(C)=O)c1 + [H] | 475 |
| methoxy | COCNS(=O)(=O)c1cccc(NC(C)=O)c1 | COCNS(=O)(=O)c1cc[c]c(NC(C)=O)c1 + [H] | 475 |
| amino | CC(=O)Nc1cccc(S(=O)(=O)NCN)c1 | CC(=O)Nc1[c]ccc(S(=O)(=O)NCN)c1 + [H] | 475 |

| substituent | molecule | product | bond dissociation enthalpy (kJ/mol) |
| --- | --- | --- | --- |
| cyclopropyl | 2-cyclopropylpyridine (c1ccc(C2CC2)nc1) | [c]1cccnc1C1CC1 + [H] | 465 |
| amino | 2-aminopyridine (Nc1ccccn1) | Nc1[c]cccn1 + [H] | 472 |
| ethynyl | 2-ethynylpyridine (C#Cc1ccccn1) | C#Cc1[c]cccn1 + [H] | 476 |
| bromo | 2-bromopyridine (Brc1ccccn1) | Brc1[c]cccn1 + [H] | 478 |
| methoxycarbonyl | 2-methoxycarbonylpyridine (COC(=O)c1ccccn1) | COC(=O)c1[c]cccn1 + [H] | 480 |

Proton affinity:

| substituent | molecule | product | proton affinity (kJ/mol) |
| --- | --- | --- | --- |
| nitro | O=[N+]([O-])c1nccc(Br)n1 | O=[N+]([O-])c1nc(Br)cc[nH+]1 | 836 |
| methyl | Cc1nccc(Br)n1 | Cc1nc(Br)cc[nH+]1 | 899 |
| vinyl | C=Cc1nccc(Br)n1 | C=Cc1nc(Br)cc[nH+]1 | 902 |
| allyl | C=CCc1nccc(Br)n1 | C=CCc1nc(Br)cc[nH+]1 | 915 |
| aminomethyl | NCc1nccc(Br)n1 | NCc1nc(Br)cc[nH+]1 | 936 |